# Geometry and vibrations (calculated, gas phase, Å, at the energy minimum)

## CC/C=C\c1cccc(CN)c1, C11H15N

Harmonic vibrations (cm^-1): 29, 41, 72, 91, 152, 173, 220, 250, 264, 277, 333, 405, 427, 468, 500, 552, 603, 682, 705, 729, 741, 808, 815, 853, 888, 918, 940, 953, 991, 995, 1012, 1019, 1045, 1066, 1100, 1114, 1124, 1172, 1184, 1185, 1256, 1265, 1290, 1302, 1339, 1342, 1349, 1414, 1426, 1447, 1472, 1486, 1507, 1512, 1515, 1521, 1632, 1650, 1660, 1694, 2996, 3022, 3036, 3055, 3086, 3113, 3118, 3130, 3154, 3170, 3177, 3198, 3204, 3501, 3591
Zero-point energy: 148.0 kcal/mol
Entropy at 298.15 K (vibrations below 60 cm^-1 counted as 60): 459.5 J/(mol K)
Rotational constants (GHz): 1.202, 0.627, 0.447

27
CC/C=C\c1cccc(CN)c1 C11H15N
H 2.9032 1.2056 -0.0626
C 0.2341 -2.4465 0.0034
H 0.0147 3.8576 -0.5674
H 1.5611 -3.8296 -1.0165
C 0.4937 -3.6608 -0.8833
C -1.9114 -1.0794 0.1793
H 1.4605 2.5275 2.1016
H 0.7271 -2.5955 0.9685
H -1.8146 -3.1398 0.3675
H 1.9477 3.3395 0.6211
C -0.1532 0.6729 0.5679
C 0.3485 1.9596 0.3750
C -1.5863 2.4821 -0.9704
H 0.0464 -3.5217 -1.8671
C -0.3701 2.8586 -0.4065
H 0.0626 -4.5617 -0.4459
H 3.4926 1.5915 1.4025
C -1.2343 -2.2351 0.2132
H 0.4047 -0.0111 1.1911
C 1.6383 2.3740 1.0353
H -3.0247 0.9099 -1.2064
H -2.1453 3.1879 -1.5687
C -1.3587 0.2716 -0.0096
H 0.6832 -1.5576 -0.4384
H -2.9907 -1.1276 0.2741
N 2.6508 1.3258 0.9101
C -2.0797 1.2024 -0.7676

## S[C@]12CCN[C@]1(/C=N/c1nnc[nH]1)[C@@H](C/N=N/C1CCNCC1)C2, C15H24N8S

Harmonic vibrations (cm^-1): 18, 25, 38, 46, 54, 75, 78, 94, 120, 144, 156, 177, 201, 222, 251, 263, 271, 291, 312, 326, 341, 364, 372, 382, 393, 420, 480, 499, 515, 520, 535, 551, 561, 594, 636, 658, 666, 677, 693, 737, 763, 791, 801, 802, 821, 833, 852, 855, 869, 890, 894, 902, 906, 928, 929, 968, 973, 977, 991, 1007, 1009, 1025, 1041, 1051, 1062, 1068, 1083, 1095, 1099, 1103, 1130, 1133, 1138, 1142, 1181, 1186, 1190, 1207, 1221, 1230, 1233, 1237, 1244, 1255, 1283, 1289, 1290, 1335, 1344, 1345, 1352, 1361, 1368, 1369, 1386, 1388, 1393, 1399, 1410, 1422, 1452, 1468, 1479, 1485, 1490, 1497, 1498, 1501, 1507, 1515, 1525, 1557, 1607, 1668, 2696, 3026, 3030, 3034, 3041, 3046, 3049, 3060, 3064, 3074, 3079, 3087, 3093, 3094, 3097, 3110, 3113, 3136, 3139, 3152, 3278, 3495, 3516, 3673
Zero-point energy: 253.1 kcal/mol
Entropy at 298.15 K (vibrations below 60 cm^-1 counted as 60): 646.0 J/(mol K)
Rotational constants (GHz): 0.284, 0.169, 0.122

48
S[C@]12CCN[C@]1(/C=N/c1nnc[nH]1)[C@@H](C/N=N/C1CCNCC1)C2 C15H24N8S
N 1.3956 -1.4133 -0.5710
H 4.5251 -0.2015 -0.7864
C -4.1796 1.2333 0.2052
N 0.6660 2.6520 -0.0544
N 0.4488 -0.9559 -1.2290
C 0.9968 4.3494 -1.3553
H -1.8614 -2.5176 1.5419
H 3.1535 0.7656 1.2873
H -4.1182 0.6539 2.3433
C 4.2471 -2.1444 0.0997
C -2.9688 -0.6317 0.9631
H -3.4577 1.0476 -1.7248
H 3.6958 -1.3439 -1.8377
H 5.2333 -2.4898 -0.2098
H -0.9254 -1.8629 -2.4700
H 3.5620 -2.9882 0.0026
N 1.5098 3.7084 -0.3384
C -1.7270 -1.5782 1.0130
H -2.6043 1.3629 1.7475
C 3.0156 -1.2745 1.9763
C 2.4962 -0.0975 1.1548
C -3.4442 0.7134 1.4939
N -1.4199 1.8603 -1.0540
H -0.7745 4.0116 -2.5064
H -2.6177 -2.3483 -0.8070
H -0.5751 0.6282 0.3508
C -1.4000 0.8048 -0.3323
H 2.3022 -2.1000 1.9316
H -3.9614 2.2882 0.0442
N -0.1603 3.7578 -1.7545
H -0.8122 -1.1005 1.3563
S -4.4036 -1.7839 0.9506
H 3.1130 -0.9868 3.0229
C -2.5179 -0.2084 -0.4353
N 4.3021 -1.7869 1.5135
H -5.0704 -1.2010 -0.0532
C 2.4514 -0.4138 -0.3403
N -3.7101 0.4080 -0.9806
H -5.2560 1.1132 0.3091
H -0.2724 -2.9304 -1.1987
H 1.5076 0.2176 1.4952
H 5.0094 -1.0731 1.6480
C 3.7820 -1.0032 -0.8035
C -1.8427 -1.6295 -0.5520
H 2.2034 0.4897 -0.9003
H 1.4174 5.2227 -1.8200
C -0.6327 -1.9230 -1.4206
C -0.3208 2.6996 -0.9154

## S[C@]12CCN[C@@]1(/C=N/c1nnc[nH]1)[C@H](C/N=N/C1CCNCC1)C2, C15H24N8S

Harmonic vibrations (cm^-1): 25, 32, 35, 43, 53, 63, 83, 96, 119, 153, 163, 182, 216, 220, 238, 249, 260, 270, 281, 301, 320, 360, 372, 375, 400, 424, 429, 472, 486, 492, 507, 537, 544, 572, 588, 632, 675, 700, 716, 731, 777, 799, 820, 820, 830, 836, 843, 862, 899, 914, 918, 930, 936, 958, 966, 971, 981, 989, 1001, 1010, 1014, 1033, 1037, 1054, 1063, 1084, 1086, 1102, 1109, 1114, 1131, 1145, 1162, 1174, 1190, 1200, 1208, 1216, 1236, 1239, 1245, 1259, 1265, 1279, 1291, 1292, 1305, 1335, 1338, 1345, 1356, 1358, 1360, 1364, 1386, 1390, 1392, 1407, 1408, 1437, 1450, 1459, 1478, 1478, 1489, 1491, 1497, 1501, 1506, 1526, 1533, 1560, 1608, 1678, 2697, 2984, 3010, 3017, 3027, 3029, 3034, 3043, 3053, 3060, 3073, 3073, 3085, 3089, 3092, 3098, 3099, 3100, 3112, 3119, 3279, 3505, 3508, 3673
Zero-point energy: 253.0 kcal/mol
Entropy at 298.15 K (vibrations below 60 cm^-1 counted as 60): 650.0 J/(mol K)
Rotational constants (GHz): 0.269, 0.175, 0.124

48
S[C@]12CCN[C@@]1(/C=N/c1nnc[nH]1)[C@H](C/N=N/C1CCNCC1)C2 C15H24N8S
N 0.1797 2.0369 -0.0911
H 0.4362 0.9089 2.4457
H -1.6653 2.2579 -1.4635
H -3.2091 0.9975 0.8473
N 1.0282 -0.9710 -2.9946
H -4.8376 -0.0942 -0.9495
S 3.7038 -2.1391 1.5976
H 2.1062 -1.7298 4.3162
C -1.8859 1.4286 -0.7843
C 1.3597 1.8023 0.7484
C 1.2552 0.6889 1.7612
H -1.3174 -0.0719 -2.2337
C 2.0914 -0.8173 -2.2450
H -0.0171 -0.6763 3.8048
C 0.1785 -1.6141 3.2706
C -3.0845 1.7764 0.0890
N 2.1709 -0.6033 -0.8747
H 3.4446 0.6896 1.9882
C 2.5577 0.3179 2.5007
H 0.3693 -1.5963 -0.6400
H -2.2652 -0.6787 -0.8770
N -4.6080 0.6766 -1.5656
H 2.6180 0.5846 3.5558
N -0.0453 -1.5132 1.8297
H -0.4589 -2.3836 3.7013
H -0.8992 -1.0141 1.6059
H 2.1823 1.6297 0.0518
H 3.4109 -1.1135 -5.1386
C -4.3469 1.8678 -0.7675
C 1.0929 -0.7982 1.2803
N -0.7233 1.2038 0.0794
H -5.2159 2.0656 -0.1407
H 4.1589 -0.7391 -2.6844
H -3.3193 1.0925 -3.1308
C -2.1591 0.1569 -1.5773
H -3.6763 -0.6104 -2.9107
C 1.6590 -1.9694 3.3530
C -3.4504 0.3115 -2.3772
C 1.1853 -1.0365 -0.1822
H 1.7818 -3.0364 3.1667
N 1.4646 -1.1159 -4.2985
C 2.3135 -1.1785 2.2117
C 2.7676 -1.0367 -4.2808
H -2.9060 2.7196 0.6102
H -4.2519 2.7099 -1.4584
H 4.0443 -1.2998 0.6120
N 3.2153 -0.8371 -3.0113
H 1.5669 2.7508 1.2498

## CP(C)C(=O)Cc1ccc(C#N)cc1, C11H12NOP

Harmonic vibrations (cm^-1): 24, 36, 50, 84, 120, 146, 152, 178, 194, 212, 241, 251, 303, 338, 409, 411, 432, 461, 548, 554, 573, 654, 675, 694, 713, 742, 769, 830, 832, 856, 865, 886, 925, 944, 970, 979, 1000, 1041, 1067, 1131, 1200, 1212, 1218, 1226, 1284, 1319, 1321, 1334, 1353, 1444, 1461, 1465, 1473, 1475, 1482, 1546, 1610, 1658, 1708, 2281, 3037, 3043, 3051, 3108, 3126, 3133, 3134, 3147, 3181, 3195, 3209, 3211
Zero-point energy: 127.1 kcal/mol
Entropy at 298.15 K (vibrations below 60 cm^-1 counted as 60): 507.9 J/(mol K)
Rotational constants (GHz): 1.324, 0.296, 0.288

26
CP(C)C(=O)Cc1ccc(C#N)cc1 C11H12NOP
N -0.7131 -5.4970 0.6685
C -0.7634 -0.7261 1.4241
C 1.4821 -1.1982 0.7040
H 0.8662 1.2396 -3.0607
H -1.3537 3.2023 -2.8776
C -1.0862 -2.0696 1.3096
H 0.8424 1.4943 2.2881
C -0.1176 -2.9835 0.8892
C 0.8697 1.1896 1.2412
H -0.0236 0.2797 -1.8625
H 1.8730 1.3669 0.8534
H -2.0211 2.0118 -1.7329
C -1.4091 2.9074 -1.8309
P 0.2838 2.6445 -1.1951
H -1.8728 3.7128 -1.2662
C 0.5232 -0.2758 1.1199
H 1.6851 0.6877 -1.6071
O -1.1821 2.3831 1.0465
H -2.0821 -2.4161 1.5438
H 1.9182 -3.2572 0.2664
H -1.5126 -0.0163 1.7467
C -0.1483 2.0502 0.5026
C 1.1720 -2.5456 0.5884
C 0.7351 1.0498 -1.9961
C -0.4478 -4.3739 0.7678
H 2.4828 -0.8606 0.4688